**Conformers, computed (isolated molecules, atoms numbered as in the SMILES, hydrogens last, machine-learned potential, ±0.004 eV)**

OC[C@@H]1CCCC[C@@H]1OCc1cccnn1:

conformer,shape,ΔE (eV)
1,H17-O1-C2-C3 -53°; O1-C2-C3-C4 -163°; C7-C8-O9-C10 93°; C8-O9-C10-C11 75°; O9-C10-C11-C12 37°; C2 on C3 axial; O9 on C8 equatorial; hydrogen bond O1-H···O9 1.96 Å,0.000
2,H17-O1-C2-C3 -51°; O1-C2-C3-C4 -170°; C7-C8-O9-C10 151°; C8-O9-C10-C11 -75°; O9-C10-C11-C12 -51°; C2 on C3 axial; O9 on C8 equatorial; hydrogen bond O1-H···O9 1.98 Å,0.021
3,H17-O1-C2-C3 -52°; O1-C2-C3-C4 -174°; C7-C8-O9-C10 155°; C8-O9-C10-C11 177°; O9-C10-C11-C12 -72°; C2 on C3 axial; O9 on C8 equatorial; hydrogen bond O1-H···O9 1.94 Å,0.030
4,H17-O1-C2-C3 174°; O1-C2-C3-C4 -66°; C7-C8-O9-C10 74°; C8-O9-C10-C11 173°; O9-C10-C11-C12 10°; C2 on C3 equatorial; O9 on C8 axial,0.032
5,H17-O1-C2-C3 -63°; O1-C2-C3-C4 -71°; C7-C8-O9-C10 171°; C8-O9-C10-C11 104°; O9-C10-C11-C12 68°; C2 on C3 axial; O9 on C8 equatorial,0.056

O=C1[C@@H](CCl)CC[C@@H]1C1CCC1:

conformer,shape,ΔE (eV)
1,C2-C3-C4-Cl5 65°; C7-C8-C9-C10 66°,0.000
2,C2-C3-C4-Cl5 -177°; C7-C8-C9-C10 66°,0.006
3,C2-C3-C4-Cl5 64°; C7-C8-C9-C10 -59°,0.012
4,C2-C3-C4-Cl5 -175°; C7-C8-C9-C10 -179°,0.019
5,C2-C3-C4-Cl5 65°; C7-C8-C9-C10 -180°,0.021

O=C1[C@@H](CCl)CC[C@H]1C1CCC1:

conformer,shape,ΔE (eV)
1,C2-C3-C4-Cl5 -175°; C7-C8-C9-C10 -176°,0.000
2,C2-C3-C4-Cl5 -176°; C7-C8-C9-C10 -66°,0.019
3,C2-C3-C4-Cl5 67°; C7-C8-C9-C10 -66°,0.020
4,C2-C3-C4-Cl5 -176°; C7-C8-C9-C10 -65°,0.025
5,C2-C3-C4-Cl5 71°; C7-C8-C9-C10 69°,0.037

COc1c(S)cc2[nH]cnc2c1NN:

conformer,shape,ΔE (eV)
1,C1-O2-C3-C4 -92°; C3-C4-S5-H18 -19°; C11-C12-N13-N14 -33°; C12-N13-N14-H23 -38°,0.000
2,C1-O2-C3-C4 99°; C3-C4-S5-H18 15°; C11-C12-N13-N14 129°; C12-N13-N14-H23 -35°,0.044

C#CCC[C@@H](O)[C@@H](O)[SiH3]:

conformer,shape,ΔE (eV)
1,C2-C3-C4-C5 -63°; C3-C4-C5-O6 73°; C4-C5-O6-H16 -44°; C4-C5-C7-O8 -62°; C5-C7-O8-H18 -51°,0.000
2,C2-C3-C4-C5 -58°; C3-C4-C5-O6 81°; C4-C5-O6-H16 -58°; C4-C5-C7-O8 174°; C5-C7-O8-H18 50°,0.008
3,C2-C3-C4-C5 62°; C3-C4-C5-O6 61°; C4-C5-O6-H16 -160°; C4-C5-C7-O8 -63°; C5-C7-O8-H18 -45°; hydrogen bond O8-H···O6 2.27 Å,0.016
4,C2-C3-C4-C5 179°; C3-C4-C5-O6 59°; C4-C5-O6-H16 -167°; C4-C5-C7-O8 -63°; C5-C7-O8-H18 -43°; hydrogen bond O8-H···O6 2.27 Å,0.058
5,C2-C3-C4-C5 -56°; C3-C4-C5-O6 -176°; C4-C5-O6-H16 -74°; C4-C5-C7-O8 179°; C5-C7-O8-H18 48°; hydrogen bond O8-H···O6 2.23 Å,0.076

O=S(=O)(c1nnon1)c1ncc2c(n1)[C@@H]1CCCC[C@@H]1CN2:

conformer,shape,ΔE (eV)
1,O1-S2-C4-N5 -48°; O1-S2-C9-N10 -46°; C13 on C15 equatorial; C21 on C20 axial,0.000
2,O1-S2-C4-N5 177°; O1-S2-C9-N10 91°; C13 on C15 equatorial; C21 on C20 axial,0.006
3,O1-S2-C4-N5 178°; O1-S2-C9-N10 88°; C13 on C15 equatorial; C21 on C20 axial,0.006
4,O1-S2-C4-N5 -177°; O1-S2-C9-N10 -98°; C13 on C15 equatorial; C21 on C20 axial,0.009
5,O1-S2-C4-N5 -49°; O1-S2-C9-N10 -45°,0.170